Computed reaction enthalpies from bond strengths (isolated molecules, 298.15 K, bond dissociation enthalpies in kJ/mol, ±2 kJ/mol):

NCc1ccc(F)cc1 + C (methane) → CCc1ccc(F)cc1 + N (ammonia)
Broken: C-N in NCc1ccc(F)cc1 307, C-H in C (methane) 438
Formed: C-C in CCc1ccc(F)cc1 325, N-H in N (ammonia) 449
ΔH = 745 - 774 = -29 kJ/mol

NCc1ccc([N+](=O)[O-])cc1 + Br (hydrogen bromide) → NBr + Cc1ccc([N+](=O)[O-])cc1
Broken: N-C in NCc1ccc([N+](=O)[O-])cc1 305, Br-H in Br (hydrogen bromide) 365
Formed: N-Br in NBr 218, C-H in Cc1ccc([N+](=O)[O-])cc1 374
ΔH = 670 - 592 = 78 kJ/mol